Bond strengths (calculated, gas phase, 298.15 K, machine-learned potential, ±0.02 eV):

c1coc(C2CCC(C3CO3)C2)c1:

bond: radicals formed; bond dissociation enthalpy (eV)
C-H: c1coc([C]2CCC(C3CO3)C2)c1 + hydrogen atom ([H]); 3.530
C-H: c1coc(C2CC[C](C3CO3)C2)c1 + hydrogen atom ([H]); 4.032
C-C: [CH]1CCC(c2ccco2)C1 + [CH]1CO1; 4.038
C-H: [CH]1CC(c2ccco2)CC1C1CO1 + hydrogen atom ([H]); 4.206
C-H: [CH]1CC(C2CO2)CC1c1ccco1 + hydrogen atom ([H]); 4.226
C-H: [CH]1C(c2ccco2)CCC1C1CO1 + hydrogen atom ([H]); 4.237
C-H: c1coc(C2CCC([C]3CO3)C2)c1 + hydrogen atom ([H]); 4.432
C-H: [CH]1OC1C1CCC(c2ccco2)C1 + hydrogen atom ([H]); 4.500
C-C: [c]1ccco1 + [CH]1CCC(C2CO2)C1; 4.738
C-H: [c]1ccc(C2CCC(C3CO3)C2)o1 + hydrogen atom ([H]); 5.184
C-H: [c]1coc(C2CCC(C3CO3)C2)c1 + hydrogen atom ([H]); 5.190
C-H: [c]1ccoc1C1CCC(C2CO2)C1 + hydrogen atom ([H]); 5.193

(2-furyl)cyclopentane (c1coc(C2CCCC2)c1):

C-H: c1coc([C]2CCCC2)c1 + hydrogen atom ([H]); 3.518
C-H: [CH]1CCC(c2ccco2)C1 + hydrogen atom ([H]); 4.177
C-H: [CH]1CCCC1c1ccco1 + hydrogen atom ([H]); 4.200
C-C: [c]1ccco1 + [CH]1CCCC1; 4.718
C-H: [c]1ccc(C2CCCC2)o1 + hydrogen atom ([H]); 5.184
C-H: [c]1coc(C2CCCC2)c1 + hydrogen atom ([H]); 5.189
C-H: [c]1ccoc1C1CCCC1 + hydrogen atom ([H]); 5.197

(2-thienyl)cyclopentane (c1csc(C2CCCC2)c1):

C-H: c1csc([C]2CCCC2)c1 + hydrogen atom ([H]); 3.478
C-H: [CH]1CCC(c2cccs2)C1 + hydrogen atom ([H]); 4.169
C-H: [CH]1CCCC1c1cccs1 + hydrogen atom ([H]); 4.173
C-C: [c]1cccs1 + [CH]1CCCC1; 4.539
C-H: [c]1csc(C2CCCC2)c1 + hydrogen atom ([H]); 4.990
C-H: [c]1ccsc1C1CCCC1 + hydrogen atom ([H]); 4.998
C-H: [c]1ccc(C2CCCC2)s1 + hydrogen atom ([H]); 5.091